Computed bond dissociation enthalpy by substituent (isolated molecules, 298.15 K, ±2 kJ/mol):

{"substituent": "H", "molecule": "c1ccc(C2CC2)cc1", "product": "[c]1ccc(C2CC2)cc1 + [H]", "bond_dissociation_enthalpy_kj_per_mol": 473}
{"substituent": "methoxy", "molecule": "COc1cccc(C2CC2)c1", "product": "COc1[c]ccc(C2CC2)c1 + [H]", "bond_dissociation_enthalpy_kj_per_mol": 472}
{"substituent": "methyl", "molecule": "Cc1cccc(C2CC2)c1", "product": "Cc1[c]ccc(C2CC2)c1 + [H]", "bond_dissociation_enthalpy_kj_per_mol": 473}
{"substituent": "methoxycarbonyl", "molecule": "COC(=O)c1cccc(C2CC2)c1", "product": "COC(=O)c1[c]ccc(C2CC2)c1 + [H]", "bond_dissociation_enthalpy_kj_per_mol": 478}
{"substituent": "acetyl", "molecule": "CC(=O)c1cccc(C2CC2)c1", "product": "CC(=O)c1[c]ccc(C2CC2)c1 + [H]", "bond_dissociation_enthalpy_kj_per_mol": 470}

{"substituent": "tert-butyl", "molecule": "COC(=O)CC(Cl)C(C)(C)C", "product": "COC(=O)[CH]C(Cl)C(C)(C)C + [H]", "bond_dissociation_enthalpy_kj_per_mol": 393}
{"substituent": "cyclobutyl", "molecule": "COC(=O)CC(Cl)C1CCC1", "product": "COC(=O)[CH]C(Cl)C1CCC1 + [H]", "bond_dissociation_enthalpy_kj_per_mol": 398}
{"substituent": "methyl", "molecule": "COC(=O)CC(C)Cl", "product": "COC(=O)[CH]C(C)Cl + [H]", "bond_dissociation_enthalpy_kj_per_mol": 399}
{"substituent": "carbamoyl", "molecule": "COC(=O)CC(Cl)C(N)=O", "product": "COC(=O)[CH]C(Cl)C(N)=O + [H]", "bond_dissociation_enthalpy_kj_per_mol": 405}
{"substituent": "formyl", "molecule": "COC(=O)CC(Cl)C=O", "product": "COC(=O)[CH]C(Cl)C=O + [H]", "bond_dissociation_enthalpy_kj_per_mol": 407}

{"substituent": "phosphono", "molecule": "O=C(O)Cc1cccc(P(=O)(O)O)c1", "product": "[CH2]C(=O)O + O=P(O)(O)c1c[c]ccc1", "bond_dissociation_enthalpy_kj_per_mol": 412}
{"substituent": "azido", "molecule": "[N-]=[N+]=Nc1cccc(CC(=O)O)c1", "product": "[N-]=[N+]=Nc1c[c]ccc1 + [CH2]C(=O)O", "bond_dissociation_enthalpy_kj_per_mol": 410}
{"substituent": "dimethylphosphoryl", "molecule": "CP(C)(=O)c1cccc(CC(=O)O)c1", "product": "CP(C)(=O)c1c[c]ccc1 + [CH2]C(=O)O", "bond_dissociation_enthalpy_kj_per_mol": 411}
{"substituent": "dimethoxyphosphoryl", "molecule": "COP(=O)(OC)c1cccc(CC(=O)O)c1", "product": "COP(=O)(OC)c1c[c]ccc1 + [CH2]C(=O)O", "bond_dissociation_enthalpy_kj_per_mol": 412}
{"substituent": "chloromethyl", "molecule": "O=C(O)Cc1cccc(CCl)c1", "product": "[CH2]C(=O)O + ClCc1c[c]ccc1", "bond_dissociation_enthalpy_kj_per_mol": 411}